Calculated positions (Å), a relaxed molecule. Atoms in the order of the SMILES, hydrogens last

CC(=O)/C=C\[C@H]1C[C@H]1[N+](=O)[O-]:

Bonds of each atom but hydrogen, with their lengths:
C1: C2 1.507, H12 1.091, H13 1.085, H14 1.091
C2: C1 1.507, O3 1.217, C4 1.484
O3: C2 1.217
C4: C2 1.484, C5 1.344, H15 1.083
C5: C4 1.344, C6 1.468, H16 1.082
C6: C5 1.468, C7 1.507, C8 1.523, H17 1.078
C7: C6 1.507, C8 1.485, H18 1.080, H19 1.080
C8: C6 1.523, C7 1.485, N9 1.465, H20 1.076
N9: C8 1.465, O10 1.224, O11 1.220
O10: N9 1.224
O11: N9 1.220

Angles: C1–C2–O3 121°, C1–C2–C4 115°, O3–C2–C4 124°, C2–C4–C5 127°, C4–C5–C6 126°, C5–C6–C7 119°, C5–C6–C8 121°, C7–C6–C8 59°, C6–C7–C8 61°, C6–C8–C7 60°, C6–C8–N9 119°, C7–C8–N9 119°, C8–N9–O10 119°, C8–N9–O11 116°, O10–N9–O11 125°

C4=C5 Z: C2 and C6 on the same side

{"atoms": ["C", "C", "O", "C", "C", "C", "C", "C", "N", "O", "O", "H", "H", "H", "H", "H", "H", "H", "H", "H"],
 "positions": [[-2.401, -2.18, -1.627], [-1.21, -1.314, -1.308], [-0.172, -1.41, -1.936], [-1.406, -0.358, -0.19], [-0.481, 0.462, 0.337], [0.915, 0.584, -0.102], [1.611, 1.917, 0.0], [2.036, 0.816, 0.902], [1.709, 0.902, 2.327], [0.864, 1.709, 2.691], [2.307, 0.135, 3.064], [-3.255, -1.553, -1.889], [-2.164, -2.845, -2.451], [-2.685, -2.76, -0.748], [-2.399, -0.337, 0.241], [-0.783, 1.099, 1.158], [1.204, -0.059, -0.917], [1.059, 2.716, 0.472], [2.293, 2.199, -0.788], [2.958, 0.279, 0.764]]}